**Geometry (calculated, gas phase, Å, at the energy minimum)**

27
C8H14N2O2S
C -0.3569 -0.6799 1.7945
O 0.8766 -2.5200 -3.0258
H -0.3349 2.5272 1.1475
N -1.8142 1.2465 2.0053
H 1.1291 0.4964 0.7925
C 1.3360 -0.6615 -1.6930
C -0.8433 0.4250 2.7177
H 0.0229 1.0135 3.0590
H -1.9425 2.5715 0.4013
C -0.7504 0.8593 -0.1320
H -1.3245 -0.0004 3.5969
O 2.9594 -2.0164 -2.6862
C -1.2063 1.9157 0.8646
H -1.6275 0.2975 -0.4656
S -0.0318 1.6976 -1.5682
H -2.2173 1.9318 2.6285
N 1.7612 -1.8293 -2.5416
C 0.2482 -0.0962 0.5186
C 0.6777 -1.2068 -0.4341
C 0.4053 0.2223 -2.5066
H 2.2595 -0.1370 -1.4627
H 1.3747 -1.8760 0.0746
H -0.1932 -1.7985 -0.7269
H -1.2012 -1.3234 1.5359
H -0.4907 -0.3318 -2.7830
H 0.3875 -1.2949 2.3043
H 0.8966 0.5678 -3.4153

Structure: O=[N+]([O-])[C@H]1CS[C@@H]2CNCC[C@H]2C1

27
C8H14N2O2S
H -2.1186 0.9532 -0.8920
N 0.5176 2.0232 2.7371
C 1.8571 0.5591 1.2876
H -0.4191 1.2343 -1.2597
H -0.5465 -0.3494 2.2266
H 1.9521 -0.1834 2.0788
H 0.6731 -0.5204 -2.9089
H -1.5892 -1.1522 0.2231
O 0.6989 1.3593 3.7471
S 1.9716 -0.2283 -0.3300
C 0.3075 -1.9919 -1.5588
H 0.4516 2.0797 0.6756
H 0.6347 -1.9792 0.5716
H -1.5108 0.2539 -3.2329
H -0.4705 -2.7481 -1.4213
H 1.2290 -2.5151 -1.8140
C -0.6589 0.3490 1.3947
O 0.3199 3.2282 2.7125
N -0.0843 -1.1521 -2.6779
H -1.5728 0.9221 1.5644
C -1.1690 0.4560 -1.1045
C -0.7808 -0.4243 0.0817
H -2.1112 -1.0886 -2.2724
C 0.5348 1.2942 1.4204
H 2.6957 1.2510 1.3550
C -1.2842 -0.3800 -2.3768
C 0.4724 -1.2501 -0.2273

Structure: O=[N+]([O-])[C@H]1CS[C@@H]2CNCC[C@@H]2C1

43
C18H21NO2S
C 0.4027 -0.9685 0.8027
H -0.6305 -2.3683 4.7098
H 0.5600 4.0365 -5.4201
C -0.3627 1.0045 3.3257
H 1.9016 0.5486 0.7070
C 0.8924 0.4480 1.1210
C -1.4503 1.5160 -3.2535
C 0.6346 -1.2760 -0.6858
H 0.7137 -1.2930 4.3830
O 1.8351 -3.6297 4.0895
C 0.6776 2.4400 -4.0160
H 1.6096 0.1729 3.1411
C -1.4038 3.3375 -4.8486
H -3.2368 0.5781 -2.4850
C -0.0331 1.5110 -3.2170
H 0.2800 -2.2905 -0.8872
C 0.9594 0.8536 2.5887
N 0.9334 -3.8359 3.2900
H -2.0360 -1.0105 -1.0497
C -1.4821 -0.3030 -1.6542
C 0.1962 -2.6330 2.7561
H 1.7087 -1.2659 -0.8897
H 1.7595 2.4330 -3.9881
C -0.0636 -0.3136 -1.6042
C -2.1162 2.4481 -4.0857
H -3.1982 2.4468 -4.1100
H 0.2702 1.1641 0.5793
H -0.7052 -3.0489 2.3110
H 1.3746 -2.8821 1.0214
H 1.7154 0.5865 -2.3558
H -0.1772 1.4141 4.3182
H -0.6719 -1.0125 0.9831
H -1.9204 4.0455 -5.4809
S -1.3897 -0.4816 3.5206
C -0.1698 -1.7476 3.9420
C 0.0082 3.3323 -4.8136
H -1.0138 1.7029 2.7976
H 1.4520 1.8278 2.6432
O 0.6053 -4.9331 2.8673
H 2.0069 -1.6707 2.1155
C -2.1549 0.5823 -2.4526
C 0.6318 0.5802 -2.3792
C 1.0873 -2.0460 1.6630

Structure: O=[N+]([O-])[C@H]1CSCCC[C@@H](Cc2ccc3ccccc3c2)C1

26
C8H13NO2S2
C 1.3741 -1.3278 -0.9813
H 2.4073 -0.6597 1.8434
C -0.6342 0.2793 -0.9493
H 3.3395 -1.6323 -0.0662
H 1.9123 -0.9388 -1.8443
H -0.3705 2.1108 0.1785
H 0.6643 -2.0724 -1.3476
O -1.1123 3.6292 -1.4408
C -2.3743 1.4498 0.5964
C 2.3091 -1.9486 0.0822
O -2.4217 2.0883 -2.2256
N -1.6009 2.5107 -1.4257
C 0.3952 -0.9010 1.1190
H -3.2421 1.1400 0.0123
H 1.7340 -2.2445 2.2016
C -1.1677 1.5719 -0.3252
S -2.2277 0.1782 1.8844
H -0.3709 0.4875 -1.9874
H -2.5815 2.4158 1.0541
H -1.4132 -0.4845 -0.9677
C 0.6101 -0.2333 -0.2344
H -0.3251 -1.7152 1.0073
S -0.2654 0.1781 2.4171
H 2.2956 -3.0350 0.0246
C 1.7763 -1.4594 1.4502
H 1.2895 0.6127 -0.0755

Structure: O=[N+]([O-])[C@H]1CSS[C@@H]2CCC[C@H]2C1